Enthalpies of isomers (computed, isolated molecules, 298.15 K)

C13H14N6O2S (±0.9 kcal/mol):

isomer,ΔH relative to the lowest isomer listed (kcal/mol)
CN(C)c1ccc2cc(NS(=O)(=O)c3nc[nH]n3)cnc2c1,23.7
CC(=O)N[C@H]1CCc2cccc(NC(=O)c3nnns3)c2N1,0.0
O=Cc1ncnc2cnnc(NC(=O)N[C@H]3CCCCS3)c12,12.4

C8H13NO4S (±0.2 kcal/mol):

isomer,ΔH relative to the lowest isomer listed (kcal/mol)
CC(=O)NCC(=O)/C=C\CS(C)(=O)=O,1.1
CC(=O)NCC(=O)/C=C/CS(C)(=O)=O,0.0

C15H25N3O2S (±0.9 kcal/mol):

isomer,ΔH relative to the lowest isomer listed (kcal/mol)
O=S(=O)(N[C@H]1CC[C@@H]1CCn1cccc1)[C@@H]1CCCCN1,33.0
C#C[C@]1(OC[C@@H]2CCS[C@]2(NC(C)=O)N(C)C)CCNC1,62.4
CCO[C@H](Sc1onnc1[C@@H](CC#N)C(C)(C)C)C(C)C,50.8
C[C@H]1C[C@H]2CSO[C@]2(CCC(C)(C)c2nc[nH]n2)CCO1,25.7
CO[C@H]1[C@H]2CS[C@@](NC(C)=O)(C(C)C)[C@@H]2CC[C@]1(N)C#N,0.0

C8H14S (±0.19 kcal/mol):

isomer,ΔH relative to the lowest isomer listed (kcal/mol)
C=C[C@H]1C[C@@H](SC)[C@@H]1C,0.0
C=C[C@H]1C[C@@H](SC)[C@H]1C,1.9
C=C[C@H]1C[C@H](SC)[C@@H]1C,1.2
C=C[C@H]1C[C@H](SC)[C@H]1C,1.6

C5H11BrN2 (±0.18 kcal/mol):

isomer,ΔH relative to the lowest isomer listed (kcal/mol)
N[C@H]1CCC[C@@H](Br)N1,1.6
N[C@H]1CCC[C@H](Br)N1,0.0

C14H24FN5O (±0.3 kcal/mol):

isomer,ΔH relative to the lowest isomer listed (kcal/mol)
N#C[C@H]1C[C@H](CCO)[C@](F)(CC[C@H]2NC[C@@H]3NCN[C@@H]23)N1,21.8
N#C[C@H]1C[C@H](CCO)[C@](F)(CC[C@@H]2NC[C@H]3NCN[C@@H]32)N1,18.3
N#C[C@H]1C[C@H](CCO)[C@](F)(CC[C@@H]2NC[C@@H]3NCN[C@H]23)N1,5.4
N#C[C@H]1C[C@H](CCO)[C@@](F)(CC[C@H]2NC[C@H]3NCN[C@@H]23)N1,0.0

C12H21NO3S (±0.3 kcal/mol):

isomer,ΔH relative to the lowest isomer listed (kcal/mol)
COCN[C@H]1C[C@@H]2CCOC[C@H]2[C@@H](C(C)=O)S1,6.9
COCN[C@H]1C[C@H]2CCOC[C@@H]2[C@H](C(C)=O)S1,0.0
COCN[C@H]1C[C@H]2CCOC[C@H]2[C@H](C(C)=O)S1,3.0
COCN[C@H]1C[C@@H]2CCOC[C@H]2[C@H](C(C)=O)S1,3.7

C10H14N2O (±0.2 kcal/mol):

isomer,ΔH relative to the lowest isomer listed (kcal/mol)
C/N=C(/CCO)Cc1ccncc1,0.0
C/N=C(\CCO)Cc1ccncc1,3.1